Reaction energies, computed (gas phase, 298.15 K, ±0.6 to 1.3 kcal/mol)

reaction,ΔH (kcal/mol),Gibbs energy of reaction (kcal/mol)
CSC1(NB(O)O)OC(C)CCC1NC(=O)Nc1cnccn1 + O[N+](=O)[O-] (nitric acid) → CSC1(NB(O)O)OC(C)CCC1NC(=O)Nc1cncc([N+](=O)[O-])n1 + O (water),-29.2,-26.8
CSC1(NB(O)O)OC(C)CCC1NC(=O)Nc1cnccn1 + ClCl (chlorine) → CSC1(NB(O)O)OC(C)CCC1NC(=O)Nc1cnc(Cl)cn1 + Cl (hydrogen chloride),-28.7,-27.9
CSC1CNCN1 + OO (hydrogen peroxide) → CS(=O)C1CNCN1 + O (water),-52.3,-50.9
CSC1CNCN1 + ClCl (chlorine) → CSC1CNC(Cl)N1 + Cl (hydrogen chloride),-36.6,-36.6
O=C(O)c1cccc(C(=O)OC[N+](=O)[O-])c1 + ClCl (chlorine) → O=C(O)c1cccc(C(=O)OC(Cl)[N+](=O)[O-])c1 + Cl (hydrogen chloride),-22.9,-22.2
O=C(O)c1cccc(C(=O)OC[N+](=O)[O-])c1 + O[N+](=O)[O-] (nitric acid) → O=C(O)c1cccc(C(=O)OC[N+](=O)[O-])c1[N+](=O)[O-] + O (water),-17.3,-15.5